A molecule relaxed and distorted: computed positions (Å); atoms in the order of the SMILES, hydrogens last

## N/C=N/OC(=O)CC(=O)O

0.251 eV higher:
N1: at (3.138, -2.064, -1.125)
C2: at (2.339, -1.274, -0.403)
N3: at (1.183, -0.916, -0.848)
O4: at (0.549, -0.197, 0.198)
C5: at (-0.710, 0.239, -0.073)
O6: at (-1.218, 0.064, -1.144)
C7: at (-1.288, 0.995, 1.037)
C8: at (-2.652, 1.611, 0.866)
O9: at (-3.144, 2.236, 1.803)
O10: at (-3.252, 1.410, -0.234)
H11: at (4.140, -2.000, -1.005)
H12: at (2.883, -2.170, -2.081)
H13: at (2.681, -1.009, 0.611)
H14: at (-1.332, 0.312, 1.891)
H15: at (-0.613, 1.817, 1.326)
H16: at (-2.702, 0.915, -0.861)

Relaxed:
N1: at (3.135, -2.055, -1.163)
C2: at (2.327, -1.268, -0.401)
N3: at (1.175, -0.912, -0.832)
O4: at (0.542, -0.190, 0.231)
C5: at (-0.680, 0.248, -0.099)
O6: at (-1.214, 0.070, -1.165)
C7: at (-1.272, 0.989, 1.073)
C8: at (-2.654, 1.612, 0.900)
O9: at (-3.140, 2.237, 1.800)
O10: at (-3.278, 1.429, -0.260)
H11: at (4.121, -1.990, -0.991)
H12: at (2.870, -2.161, -2.127)
H13: at (2.684, -1.006, 0.590)
H14: at (-1.327, 0.310, 1.923)
H15: at (-0.590, 1.785, 1.371)
H16: at (-2.700, 0.902, -0.848)